**Calculated geometry and vibrations (isolated molecules, Å, at the energy minimum)**

NC(=O)CNS(=O)(=O)CO, C3H8N2O4S:

Vibrational wavenumbers, cm⁻¹: 36, 50, 133, 169, 199, 234, 250, 266, 331, 349, 397, 437, 483, 514, 550, 574, 635, 643, 685, 757, 843, 862, 947, 1024, 1104, 1132, 1175, 1187, 1215, 1263, 1321, 1348, 1400, 1429, 1463, 1468, 1474, 1484, 1637, 1759, 3046, 3052, 3110, 3129, 3592, 3606, 3675, 3743
Zero-point energy: 360.0 kJ/mol
Entropy at 298.15 K (vibrations below 60 cm^-1 counted as 60): 425.9 J/(mol K)
Rotational constants (GHz): 1.971, 0.854, 0.705

18
NC(=O)CNS(=O)(=O)CO
N 0.633 1.703 -2.179
H 0.430 1.247 -3.048
N 0.652 -1.214 0.079
H 0.712 2.704 -2.156
H -0.373 -0.730 -1.634
H -1.950 -0.281 2.451
H 1.458 -1.051 0.664
C -1.167 -0.003 1.748
H 0.432 1.025 1.763
O -0.302 -2.473 1.945
O -0.103 0.568 2.429
O -1.727 -1.842 -0.008
H -1.582 0.636 0.966
H 1.369 -0.844 -1.829
O 0.919 1.571 0.050
C 0.580 -0.491 -1.162
C 0.720 1.020 -1.021
S -0.701 -1.545 0.943

NC(=O)CNS(=O)(=O)CS, C3H8N2O3S2:

Vibrational wavenumbers, cm⁻¹: 30, 44, 74, 104, 162, 202, 231, 286, 323, 330, 360, 375, 472, 513, 536, 551, 582, 632, 700, 724, 771, 810, 866, 887, 988, 1031, 1102, 1118, 1154, 1201, 1250, 1268, 1362, 1389, 1402, 1435, 1461, 1481, 1613, 1780, 2705, 3064, 3081, 3124, 3149, 3561, 3601, 3741
Zero-point energy: 344.7 kJ/mol
Entropy at 298.15 K (vibrations below 60 cm^-1 counted as 60): 447.1 J/(mol K)
Rotational constants (GHz): 1.620, 0.567, 0.488

18
NC(=O)CNS(=O)(=O)CS
N 2.475 -0.016 1.621
H -1.326 0.398 -2.037
N 0.008 -0.209 0.505
H 1.120 -0.795 -1.214
H -0.251 -1.163 0.722
H 1.627 0.240 2.092
H -2.914 0.858 -1.397
C 2.489 -0.172 0.280
H -3.341 -1.474 -0.262
H 1.090 0.936 -0.845
H 3.354 0.019 2.103
O -0.877 2.061 0.116
O -2.225 0.355 1.338
C 1.135 -0.061 -0.408
S -2.480 -1.533 -1.285
C -2.052 0.212 -1.247
S -1.319 0.718 0.298
O 3.489 -0.374 -0.378

NC(=O)CNS(=O)(=O)Cc1ccccc1, C9H12N2O3S:

Vibrational wavenumbers, cm⁻¹: 28, 42, 50, 66, 95, 119, 169, 227, 249, 279, 316, 349, 368, 387, 411, 422, 468, 481, 520, 554, 559, 609, 628, 646, 710, 727, 734, 791, 835, 860, 868, 884, 912, 939, 990, 1009, 1011, 1020, 1050, 1098, 1123, 1134, 1150, 1174, 1181, 1202, 1228, 1258, 1294, 1333, 1356, 1365, 1368, 1406, 1456, 1465, 1475, 1490, 1534, 1634, 1640, 1654, 1766, 3073, 3082, 3141, 3143, 3178, 3186, 3194, 3202, 3212, 3553, 3601, 3709
Zero-point energy: 558.9 kJ/mol
Entropy at 298.15 K (vibrations below 60 cm^-1 counted as 60): 503.4 J/(mol K)
Rotational constants (GHz): 0.723, 0.440, 0.333

27
NC(=O)CNS(=O)(=O)Cc1ccccc1
O -2.250 2.078 1.627
S -1.564 1.063 0.894
C -0.138 0.874 -1.426
H 1.565 2.051 -0.865
C 0.253 -1.424 2.734
N -1.059 -1.674 2.937
C 1.700 -0.800 -2.694
C 0.575 -0.447 1.604
N -0.147 0.820 1.651
C 0.342 -1.098 -2.734
O -2.181 -0.208 0.638
C -0.574 -0.264 -2.104
H -0.004 -1.979 -3.254
H -1.753 -1.353 2.281
H -1.299 -2.358 3.631
H -2.061 1.844 -1.217
H 3.194 0.575 -1.995
C -1.113 1.742 -0.691
H 1.641 -0.247 1.657
O 1.150 -1.924 3.387
H 0.365 -0.923 0.647
H -0.710 2.731 -0.483
H 2.412 -1.450 -3.182
C 1.224 1.171 -1.394
H -0.081 1.365 2.497
H -1.629 -0.504 -2.118
C 2.140 0.338 -2.026